## Computed tautomers (isolated molecules, 298.15 K, ±0.4 kcal/mol)

tautomer A	tautomer B	ΔH (A to B) (kcal/mol)	ΔG (A to B) (kcal/mol)	B at equilibrium (%)
C#CCCC(O)=NC	C#CCCC(=O)NC	-13.8	-14.2	>99
C#CCC=C(O)NC	C#CCCC(=O)NC	-25.2	-26.0	>99
C#CCCC(O)=NCN	C#CCCC(=O)NCN	-12.0	-12.4	>99
C#CCC=C(O)NCN	C#CCCC(=O)NCN	-23.8	-24.0	>99
C#CCNC(O)=CBr	C#CCNC(=O)CBr	-22.8	-23.6	>99
C#CCN=C(O)CBr	C#CCNC(=O)CBr	-14.6	-15.5	>99